Enthalpies of isomers, computed (gas phase, 298.15 K, from a machine-learned potential, ±0.2 kcal/mol):

C5H8O3

isomer	relative enthalpy (kcal/mol)
C/C(O)=C/CC(=O)O	0.0
C/C(O)=C\CC(=O)O	3.8

C8H12FN3O5S

isomer	relative enthalpy (kcal/mol)
NC(=O)[C@@H](F)S[C@]1(C(N)=O)CCO[C@H]([N+](=O)[O-])C1	0.0
NC(=O)[C@@H](F)S[C@@]1(C(N)=O)CCO[C@@H]([N+](=O)[O-])C1	0.8
NC(=O)[C@@H](F)S[C@@]1(C(N)=O)CCO[C@H]([N+](=O)[O-])C1	1.4
NC(=O)[C@@H](F)S[C@]1(C(N)=O)CCO[C@@H]([N+](=O)[O-])C1	2.8

C12H19N3O3

isomer	relative enthalpy (kcal/mol)
C=C[C@@]12[C@@H](C(N)=O)C[C@]1(C(C)=O)[C@@H](C)[C@]2(O)NN	0.0
C=C[C@@]12[C@@H](C(N)=O)C[C@]1(C(C)=O)[C@@H](C)[C@@]2(O)NN	4.6
C=C[C@@]12[C@@H](C(N)=O)C[C@@]1(C(C)=O)[C@H](C)[C@]2(O)NN	60.4
C=C[C@@]12[C@@H](C(N)=O)C[C@@]1(C(C)=O)[C@@H](C)[C@@]2(O)NN	63.4

C4H8O3Si

isomer	relative enthalpy (kcal/mol)
O=C(O)C[C@@H]1O[C@H]1[SiH3]	0.0
O=C(O)C[C@@H]1O[C@@H]1[SiH3]	0.9